**Computed electron affinities of radicals (isolated molecules, 298.15 K, ±2 kJ/mol)**

{"radical": "CCCOP([O])(=O)OP(=O)(O)O", "anion": "CCCOP(=O)([O-])OP(=O)(O)O", "electron_affinity_kj_per_mol": 518.0}
{"radical": "CCCOP(=O)(O)OP([O])(=O)O", "anion": "CCCOP(=O)(O)OP(=O)([O-])O", "electron_affinity_kj_per_mol": 505.5}
{"radical": "C1C[N]CCC2SCC2C1", "anion": "C1C[N-]CCC2SCC2C1", "electron_affinity_kj_per_mol": 91.4}